# Calculated reaction enthalpies from bond strengths (gas phase, 298.15 K, bond dissociation enthalpies in kJ/mol, from a machine-learned potential, ±2 kJ/mol)

C=COCC=CCC + chloromethane (CCl) → CCC=CCOC + vinyl chloride (C=CCl)
Broken: O-C in C=COCC=CCC 423, C-Cl in chloromethane (CCl) 350
Formed: O-C in CCC=CCOC 350, C-Cl in vinyl chloride (C=CCl) 396
ΔH = 773 - 746 = 27 kJ/mol